# Interaction energies (calculated, isolated molecules, molecules kept rigid in the shapes that they have in contact, zero with the same shapes far apart, from a machine-learned potential, ±0.4 kJ/mol)

## CC[C@@H](Br)C#N and Br, N···Br

distance (Å)  interaction energy (kJ/mol)
3.10          -8.7
3.30          -16.8
3.50          -18.7
3.70          -17.7
3.90          -15.6
4.20          -12.3
4.50          -9.4
5.00          -6.1
5.50          -4.0
6.50          -2.0
7.50          -1.2
9.50          -0.5

## N=C/C=C/S and F, N···H

distance (Å)  interaction energy (kJ/mol)
1.27          -13.4
1.47          -51.1
1.67          -58.9
1.87          -55.0
2.07          -47.3
2.37          -35.2
2.67          -25.5
3.17          -14.9
3.67          -9.1
4.67          -4.0
5.67          -2.0
7.67          -0.8

## OCBr and O=c1cc[nH]c(=O)[nH]1, H···O

distance (Å)  interaction energy (kJ/mol)
1.35          -17.3
1.55          -44.0
1.75          -49.6
1.95          -46.6
2.15          -40.8
2.45          -31.5
2.75          -23.7
3.25          -14.9
3.75          -9.7
4.75          -4.6
5.75          -2.5
7.75          -1.0

## COCCC=O and S, O···S

distance (Å)  interaction energy (kJ/mol)
3.12          -8.1
3.32          -14.0
3.52          -15.4
3.72          -14.6
3.92          -13.0
4.22          -10.3
4.52          -7.9
5.02          -5.1
5.52          -3.3
6.52          -1.5
7.52          -0.8
9.52          -0.3

## C[C@@H](F)C(=O)O and F, O···H

distance (Å)  interaction energy (kJ/mol)
1.29          -4.9
1.49          -35.3
1.69          -41.4
1.89          -38.3
2.09          -32.4
2.39          -23.4
2.69          -16.3
3.19          -8.8
3.69          -4.9
4.69          -1.6
5.69          -0.6
7.69          -0.1

## C#C[C@@H]1CCN1 and CC#N, N···C

distance (Å)  interaction energy (kJ/mol)
2.98          -10.0
3.18          -19.8
3.38          -21.9
3.58          -20.7
3.78          -18.2
4.08          -14.1
4.38          -10.7
4.88          -6.7
5.38          -4.3
6.38          -2.0
7.38          -1.1
9.38          -0.4